**Conformers, calculated (gas phase, atoms numbered as in the SMILES, hydrogens last, ±0.1 kcal/mol)**

C1CC[C@@H]2OCS[C@@H]2C[C@H](N[C@@H]2NCCO2)C1:

conformer: shape, energy above the lowest (kcal/mol)
1: C9-C10-N11-C12 76°; C10-N11-C12-N13 -175°, 0.00
2: C9-C10-N11-C12 99°; C10-N11-C12-N13 65°, 1.08
3: C9-C10-N11-C12 118°; C10-N11-C12-N13 64°, 1.16
4: C9-C10-N11-C12 74°; C10-N11-C12-N13 -177°, 2.18
5: C9-C10-N11-C12 151°; C10-N11-C12-N13 -163°, 2.48

C1CC[C@@H]2OCS[C@H]2C[C@@H](N[C@H]2NCCO2)C1:

1: C9-C10-N11-C12 -169°; C10-N11-C12-N13 71°, 0.00
2: C9-C10-N11-C12 -172°; C10-N11-C12-N13 158°, 0.15
3: C9-C10-N11-C12 -93°; C10-N11-C12-N13 -71°, 0.53
4: C9-C10-N11-C12 -80°; C10-N11-C12-N13 -177°, 0.60
5: C9-C10-N11-C12 -72°; C10-N11-C12-N13 174°, 0.78

C1CC[C@@H]2OCSC[C@@H]2C1:

1: O5 on C4 axial; C8 on C9 equatorial; C3 on C4 equatorial; C10 on C9 axial, 0.00
2: differs in other angles, 5.90
3: differs in other angles, 5.93